**Reaction enthalpies from bond strengths, computed (gas phase, 298.15 K, bond dissociation enthalpies in kJ/mol, machine-learned potential, ±2 kJ/mol)**

NS(=O)(=O)C1CCOC1 + methane (C) -> CS(N)(=O)=O + tetrahydrofuran (C1CCOC1); broken S-C in NS(=O)(=O)C1CCOC1 308, C-H in methane (C) 438; formed S-C in CS(N)(=O)=O 316, C-H in tetrahydrofuran (C1CCOC1) 409; ΔH 746 - 725 = 21 kJ/mol